Distorted molecules: computed forces (kcal/mol/Å, ±0.2) and positions (Å); atoms in the order of the SMILES, hydrogens last

C[SiH2]CCC(C)=O

Energy above the relaxed shape: 111.6 kcal/mol

19
forces, positions
C 68.9 -14.3 -109.7 -3.443 0.264 0.884
Si -81.4 86.5 100.3 -1.617 0.886 0.274
C -73.9 -140.2 6.5 -0.389 -0.338 0.146
C -38.1 334.9 -8.2 0.915 -0.083 -0.260
C 203.1 15.4 -17.8 1.840 -0.956 -0.564
C 20.4 -14.7 -2.9 3.342 -0.483 -0.861
O -27.5 -170.6 11.6 1.649 -2.067 -0.343
H -30.0 44.0 3.8 -4.104 1.010 1.132
H 11.3 -47.3 60.1 -3.416 -0.412 1.635
H -6.2 17.1 16.6 -3.777 -0.341 -0.005
H -0.5 -33.7 -36.4 -1.287 1.976 1.517
H 0.9 0.2 -21.3 -1.770 1.827 -0.807
H 6.8 21.8 -14.8 -0.465 -1.034 1.043
H 14.4 21.7 19.4 -0.865 -1.076 -0.625
H 11.4 -65.3 48.0 0.811 0.887 -1.222
H -17.0 -74.6 -42.5 1.374 0.952 0.512
H -53.7 63.0 2.9 4.091 -1.460 -1.032
H 17.2 -19.6 12.8 3.244 0.226 -1.730
H -26.2 -24.0 -28.4 3.820 0.128 0.000

C#CC[C@@H]1C[C@@H]1CF

Energy above the relaxed shape: 14.5 kcal/mol

17
forces, positions
C 0.2 -0.3 -0.8 -1.293 1.570 2.870
C 1.1 -1.3 -0.2 -1.161 1.150 1.748
C -1.2 -2.3 -6.2 -0.990 0.616 0.396
C 15.8 -25.8 -12.1 -0.126 -0.625 0.392
C -14.2 -26.4 -11.2 1.366 -0.514 0.314
C -11.8 238.7 33.7 0.594 -1.206 -0.868
C 2.4 -38.5 10.2 0.508 -0.285 -2.110
F -0.8 2.7 -1.9 -0.740 -0.446 -2.708
H -0.1 0.3 0.5 -1.414 1.945 3.855
H -0.2 0.6 0.1 -1.968 0.388 -0.029
H -0.1 0.3 -0.4 -0.550 1.391 -0.231
H 0.3 2.7 4.8 -0.507 -1.422 1.016
H 0.7 -2.2 -7.0 1.775 0.480 0.194
H -0.3 2.4 4.9 1.972 -1.187 0.900
H 8.2 -148.9 -18.8 0.642 -2.147 -0.996
H 0.0 -4.6 8.0 0.645 0.780 -1.929
H 0.0 2.8 -3.5 1.254 -0.616 -2.832

C=CCC[C@@H](CC=O)C(C)(C)C

Energy above the relaxed shape: 22.2 kcal/mol

32
forces, positions
C 0.1 0.0 -0.4 -0.027 2.325 2.897
C -0.2 0.1 0.4 0.888 1.546 2.319
C -0.1 0.1 -0.4 1.416 1.722 0.928
C 0.6 -0.3 0.9 1.337 0.430 0.107
C 1.6 -1.3 1.9 -0.087 -0.073 -0.146
C 0.5 -0.1 -0.4 -0.883 0.995 -0.922
C 0.0 -0.4 0.3 -1.646 1.928 -0.026
O 0.0 -0.1 -0.2 -1.620 3.133 -0.099
C -43.2 11.0 -10.1 -0.139 -1.466 -0.828
C 3.1 -4.1 3.1 0.354 -1.408 -2.273
C -17.8 11.4 -10.8 -1.577 -1.993 -0.806
C 167.2 35.8 -18.9 0.506 -2.510 -0.033
H 0.1 -0.3 0.2 -0.469 3.160 2.368
H 0.0 0.0 0.0 -0.350 2.147 3.912
H -0.1 0.2 -0.1 1.303 0.714 2.883
H 0.1 0.1 0.0 0.894 2.541 0.434
H -0.3 -0.2 0.0 2.469 2.013 0.987
H 0.1 -0.1 0.0 1.838 0.588 -0.850
H -0.1 -0.4 -0.7 1.906 -0.334 0.639
H -0.2 0.0 -0.1 -0.568 -0.204 0.833
H -0.1 -0.2 0.2 -0.242 1.582 -1.580
H -0.4 -0.1 -0.3 -1.643 0.516 -1.544
H 0.0 0.0 0.1 -2.278 1.429 0.732
H 0.3 -0.1 -0.1 0.296 -2.398 -2.727
H 0.2 -0.5 0.6 1.391 -1.078 -2.329
H -0.3 -0.4 1.7 -0.251 -0.732 -2.880
H -3.7 -0.5 -0.4 -2.262 -1.368 -1.378
H 0.1 0.5 -0.2 -1.613 -2.993 -1.238
H 0.5 0.4 -0.4 -1.949 -2.055 0.218
H -21.0 -1.1 36.8 0.465 -2.463 1.009
H -17.6 -33.4 -11.0 0.544 -3.476 -0.433
H -69.5 -16.2 8.4 1.782 -2.263 -0.151

NCO[SiH2]C(=O)O

Energy above the relaxed shape: 95.9 kcal/mol

14
forces, positions
N 74.9 -12.8 -208.9 0.439 1.151 -1.100
C -64.3 -34.4 110.3 -0.492 1.556 -0.255
O 15.9 -9.6 -3.6 -1.323 0.364 0.178
Si -10.0 101.5 -39.2 -0.820 -1.048 1.103
C -142.5 606.2 -327.1 0.757 -1.954 0.510
O 152.0 -617.7 292.9 0.936 -2.850 0.936
O 15.3 -58.9 43.5 1.529 -1.433 -0.623
H -1.8 -10.8 67.8 0.164 1.157 -2.186
H -10.2 -7.8 27.4 1.245 1.780 -1.246
H -2.3 -4.9 -9.0 -1.193 2.367 -0.432
H -8.1 24.3 34.5 0.154 1.744 0.574
H 3.0 -8.7 -1.3 -2.041 -1.835 1.227
H 2.6 -7.9 18.8 -0.395 -0.370 2.313
H -24.4 41.4 -6.1 1.110 -0.706 -1.027

NC[C@@H](Br)c1ccc(N)cc1

Energy above the relaxed shape: 23.8 kcal/mol

22
forces, positions
N -0.3 0.6 -0.5 -1.772 0.108 -2.462
C 0.5 0.4 0.3 -2.386 0.661 -1.266
C 0.2 -0.7 0.0 -1.401 1.392 -0.355
Br -0.2 0.0 -0.1 -2.427 2.142 1.160
C 1.4 2.3 -1.6 -0.275 0.550 0.149
C -4.4 -0.7 0.6 1.040 0.991 0.030
C 9.6 -5.6 4.1 2.104 0.217 0.472
C -76.5 17.6 -10.5 1.874 -1.031 1.052
N 199.9 72.1 -13.7 2.768 -1.941 1.402
C -21.5 13.9 -5.2 0.555 -1.480 1.174
C -1.7 -3.0 2.8 -0.499 -0.700 0.731
H 0.1 -0.2 0.1 -1.001 -0.499 -2.215
H 0.0 -0.3 0.3 -1.395 0.845 -3.044
H 0.0 -0.1 0.0 -3.175 1.351 -1.559
H -0.1 -0.3 0.1 -2.861 -0.145 -0.709
H 0.0 0.3 0.0 -1.009 2.272 -0.860
H 0.5 -0.3 0.2 1.237 1.960 -0.412
H 1.1 -0.1 -0.1 3.118 0.579 0.367
H -79.0 -56.1 -29.6 3.783 -1.344 1.669
H -30.0 -41.1 54.0 2.707 -2.517 2.156
H 0.7 0.7 -1.0 0.361 -2.448 1.619
H -0.3 0.3 -0.1 -1.511 -1.062 0.856

CS(=O)(=O)CC(O)(O)CO

Energy above the relaxed shape: 26.9 kcal/mol

20
forces, positions
C -115.9 -21.3 25.7 2.174 -1.523 0.516
S 128.4 93.3 -17.9 1.901 0.131 0.196
O -14.3 -12.4 41.8 2.036 0.363 -1.258
O -59.1 -47.7 -44.8 2.856 0.915 1.073
C -31.8 58.0 -73.0 0.342 0.613 0.697
C -29.2 -26.2 -59.2 -0.795 0.286 -0.240
O -19.7 4.2 43.8 -0.672 0.853 -1.565
O 26.0 5.6 23.5 -0.802 -1.123 -0.390
C 2.5 -16.1 -36.0 -2.192 0.735 0.211
O 50.5 38.4 22.1 -3.206 0.196 -0.764
H 25.0 4.8 3.1 1.312 -2.036 0.004
H 58.7 -13.9 -19.1 3.087 -1.825 0.187
H 14.6 1.0 -2.7 1.957 -1.690 1.578
H 11.3 -10.4 3.9 0.362 1.714 0.761
H -18.2 -35.4 89.4 0.185 0.209 1.590
H 31.8 -2.3 -18.4 0.235 0.701 -1.776
H -21.7 -3.0 -12.4 -1.604 -1.349 -0.834
H -13.7 -3.9 4.7 -2.159 1.828 0.238
H -14.4 1.1 18.8 -2.358 0.241 1.138
H -10.7 -13.7 6.9 -2.937 0.698 -1.560

C=CC/C=C\S[C@@H](C=C)SC

Energy above the relaxed shape: 44.2 kcal/mol

25
forces, positions
C 43.6 58.1 9.4 -4.032 0.728 -2.431
C 14.1 -21.3 -9.5 -2.908 0.799 -1.720
C 24.9 121.5 18.5 -2.416 -0.364 -0.842
C -47.3 -94.9 -71.2 -1.109 -0.824 -1.296
C 83.0 6.1 13.4 0.069 -0.523 -0.857
S 8.5 2.5 0.0 0.403 0.708 0.348
C -71.4 -66.3 63.7 2.001 0.055 1.021
C 14.7 197.3 -39.4 3.063 0.059 0.116
C -3.4 -155.5 17.8 3.705 -0.822 -0.509
S -7.0 -3.8 -6.9 2.347 0.989 2.534
C 15.9 -32.9 -17.1 0.983 0.406 3.580
H -10.4 6.4 -13.4 -4.277 1.605 -2.984
H -38.5 -48.6 2.3 -4.730 0.000 -2.303
H -9.5 -11.6 2.2 -2.224 1.658 -1.829
H -36.8 -51.6 4.4 -3.197 -1.016 -0.761
H 1.3 -26.3 -7.1 -2.302 0.218 0.120
H 5.9 47.3 43.0 -1.166 -1.676 -2.143
H -27.3 12.0 5.1 1.010 -0.999 -1.251
H 9.1 41.5 -8.0 1.762 -1.052 1.328
H -13.0 -59.2 25.8 3.311 1.204 -0.268
H 34.6 12.3 -33.4 4.444 -0.720 -1.212
H 14.9 30.5 -20.9 3.448 -1.892 -0.162
H 5.3 -3.9 -3.4 -0.016 0.642 3.219
H -10.8 18.6 -11.9 1.149 -0.671 3.837
H -0.2 21.7 36.7 1.189 0.930 4.458

COC(=O)[C@@H](CO)C[N+](=O)[O-]

Energy above the relaxed shape: 9.1 kcal/mol

20
forces, positions
C -2.1 36.5 34.6 -0.142 -1.787 2.344
O 2.0 -8.5 -18.3 -0.127 -0.523 1.631
C -35.2 46.9 39.9 0.528 -0.579 0.437
O 27.5 -50.8 -17.3 1.157 -1.501 0.070
C -3.8 33.4 47.7 0.456 0.727 -0.300
C -16.4 33.7 -50.2 0.997 0.581 -1.662
O 3.5 8.7 -4.7 2.352 0.278 -1.698
C 31.4 -55.4 -18.9 -0.905 1.453 -0.179
N 14.2 22.1 2.1 -1.976 0.594 -0.793
O 7.7 -19.9 2.6 -1.828 -0.596 -0.928
O -38.2 11.7 -12.0 -2.939 1.227 -1.124
H -5.5 -8.7 -2.5 -0.568 -2.546 1.718
H 24.2 -17.5 -32.5 -0.776 -1.537 3.267
H -12.6 -5.2 2.7 0.903 -2.014 2.601
H -6.6 -9.6 -2.2 1.161 1.409 0.231
H 6.4 -5.2 -2.0 0.365 -0.112 -2.226
H -1.9 -11.7 6.7 0.910 1.561 -2.182
H 11.1 -25.4 9.4 2.385 -0.597 -1.351
H -2.7 18.5 -9.1 -0.906 2.363 -0.720
H -2.9 6.3 24.0 -1.216 1.566 0.824